## Bond lengths and angles, calculated (isolated molecules, atoms numbered as in the SMILES, hydrogens last)

### CS[C@]12[C@H]3N(C(N)=O)C[C@@H](C)[C@]3(CN)C[C@@]1(C(F)(F)F)N2C#N

| bond | length (Å) |
| --- | --- |
| C1-S2 | 1.805 |
| S2-C3 | 1.768 |
| C3-C4 | 1.512 |
| C4-N5 | 1.454 |
| N5-C6 | 1.378 |
| C6-N7 | 1.380 |
| C6=O8 | 1.217 |
| N5-C9 | 1.488 |
| C9-C10 | 1.569 |
| C10-C11 | 1.519 |
| C10-C12 | 1.542 |
| C12-C13 | 1.548 |
| C13-N14 | 1.464 |
| C12-C15 | 1.531 |
| C15-C16 | 1.533 |
| C16-C17 | 1.510 |
| C17-F18 | 1.322 |
| C17-F19 | 1.338 |
| C17-F20 | 1.340 |
| C16-N21 | 1.471 |
| N21-C22 | 1.348 |
| C22#N23 | 1.160 |
| C16-C3 | 1.510 |
| N21-C3 | 1.483 |
| C12-C4 | 1.531 |
| C1-H24 | 1.084 |
| C1-H25 | 1.088 |
| C1-H26 | 1.085 |
| C4-H27 | 1.098 |
| N7-H28 | 1.005 |
| N7-H29 | 1.005 |
| C9-H30 | 1.090 |
| C9-H31 | 1.089 |
| C10-H32 | 1.093 |
| C11-H33 | 1.090 |
| C11-H34 | 1.090 |
| C11-H35 | 1.090 |
| C13-H36 | 1.095 |
| C13-H37 | 1.083 |
| N14-H38 | 1.010 |
| N14-H39 | 1.010 |
| C15-H40 | 1.092 |
| C15-H41 | 1.086 |

| angle | value (degrees) |
| --- | --- |
| C1-S2-C3 | 102.2 |
| S2-C3-C4 | 121.3 |
| S2-C3-C16 | 120.2 |
| S2-C3-N21 | 122.0 |
| C4-C3-C16 | 101.7 |
| C4-C3-N21 | 114.2 |
| C16-C3-N21 | 58.9 |
| C3-C4-N5 | 131.3 |
| C3-C4-C12 | 108.9 |
| N5-C4-C12 | 104.5 |
| C4-N5-C6 | 119.1 |
| C4-N5-C9 | 102.6 |
| C6-N5-C9 | 121.2 |
| N5-C6-N7 | 114.7 |

### CS[C@]12[C@H]3N(C(N)=O)C[C@@H](C)[C@@]3(CN)C[C@@]1(C(F)(F)F)N2C#N

| bond | length (Å) |
| --- | --- |
| C1-S2 | 1.803 |
| S2-C3 | 1.781 |
| C3-C4 | 1.546 |
| C4-N5 | 1.450 |
| N5-C6 | 1.362 |
| C6-N7 | 1.381 |
| C6=O8 | 1.222 |
| N5-C9 | 1.458 |
| C9-C10 | 1.526 |
| C10-C11 | 1.518 |
| C10-C12 | 1.532 |
| C12-C13 | 1.530 |
| C13-N14 | 1.457 |
| C12-C15 | 1.544 |
| C15-C16 | 1.515 |
| C16-C17 | 1.509 |
| C17-F18 | 1.319 |
| C17-F19 | 1.341 |
| C17-F20 | 1.342 |
| C16-N21 | 1.463 |
| N21-C22 | 1.347 |
| C22#N23 | 1.162 |
| C16-C3 | 1.503 |
| N21-C3 | 1.475 |
| C12-C4 | 1.542 |
| C1-H24 | 1.087 |
| C1-H25 | 1.088 |
| C1-H26 | 1.084 |
| C4-H27 | 1.089 |
| N7-H28 | 1.008 |
| N7-H29 | 1.006 |
| C9-H30 | 1.095 |
| C9-H31 | 1.089 |
| C10-H32 | 1.093 |
| C11-H33 | 1.090 |
| C11-H34 | 1.090 |
| C11-H35 | 1.090 |
| C13-H36 | 1.092 |
| C13-H37 | 1.096 |
| N14-H38 | 1.010 |
| N14-H39 | 1.009 |
| C15-H40 | 1.092 |
| C15-H41 | 1.090 |

| angle | value (degrees) |
| --- | --- |
| C1-S2-C3 | 100.7 |
| S2-C3-C4 | 119.9 |
| S2-C3-C16 | 121.8 |
| S2-C3-N21 | 116.5 |
| C4-C3-C16 | 106.6 |
| C4-C3-N21 | 118.2 |
| C16-C3-N21 | 58.8 |
| C3-C4-N5 | 115.8 |
| C3-C4-C12 | 105.4 |
| N5-C4-C12 | 103.1 |
| C4-N5-C6 | 120.5 |
| C4-N5-C9 | 113.5 |
| C6-N5-C9 | 125.2 |
| N5-C6-N7 | 114.8 |